Conformers, calculated (isolated molecules, atoms numbered as in the SMILES, hydrogens last, ±0.4 kJ/mol):

CC(C)(C)C(=O)C(=O)[Si](C)(C)C

conformer  shape                                                   relative energy (kJ/mol)
1          C1-C2-C5-O6 123°; C2-C5-C7-O8 -6°; C5-C7-Si9-C10 65°    0.00
2          C1-C2-C5-O6 -129°; C2-C5-C7-O8 14°; C5-C7-Si9-C10 172°  0.14

CC(=O)NCC(=O)Nc1cccc(C#N)c1

conformer  shape                                                                                                                         relative energy (kJ/mol)
1          C1-C2-N4-C5 176°; C2-N4-C5-C6 83°; N4-C5-C6-O7 114°; C5-C6-N8-C9 176°; C6-N8-C9-C10 4°; hydrogen bond N8-H···O3 1.92 Å        0.00
2          C1-C2-N4-C5 -177°; C2-N4-C5-C6 -83°; N4-C5-C6-O7 -112°; C5-C6-N8-C9 -176°; C6-N8-C9-C10 177°; hydrogen bond N8-H···O3 1.93 Å  0.16
3          C1-C2-N4-C5 -179°; C2-N4-C5-C6 -179°; N4-C5-C6-O7 -2°; C5-C6-N8-C9 180°; C6-N8-C9-C10 180°                                    13.69

N#Cc1c(O)cccc1Br

conformer  shape               relative energy (kJ/mol)
1          C3-C4-O5-H11 0°     0.00
2          C3-C4-O5-H11 -180°  11.97

O=Cc1cncc(Cc2ccccc2)c1

conformer  shape                                                   relative energy (kJ/mol)
1          O1-C2-C3-C4 -179°; C6-C7-C8-C9 -122°; C7-C8-C9-C10 66°  0.00
2          O1-C2-C3-C4 -179°; C6-C7-C8-C9 65°; C7-C8-C9-C10 67°    0.35
3          O1-C2-C3-C4 -180°; C6-C7-C8-C9 91°; C7-C8-C9-C10 89°    0.87
4          O1-C2-C3-C4 -179°; C6-C7-C8-C9 32°; C7-C8-C9-C10 72°    1.12
5          O1-C2-C3-C4 -1°; C6-C7-C8-C9 -60°; C7-C8-C9-C10 -65°    4.58

CP(C)CCO[C@@H]1CSC[C@@H]2[C@@H]1C[C@H]([N+](=O)[O-])[C@]2(C)P(C)C

conformer  shape                                                                                                                                                         relative energy (kJ/mol)
1          C1-P2-C4-C5 82°; P2-C4-C5-O6 -69°; C4-C5-O6-C7 175°; C5-O6-C7-C8 -84°; C13-C14-N15-O16 165°; O6 on C7 axial; C18 on C11 equatorial; C13 on C12 equatorial     0.00
2          C1-P2-C4-C5 -163°; P2-C4-C5-O6 -49°; C4-C5-O6-C7 -171°; C5-O6-C7-C8 -58°; C13-C14-N15-O16 159°; O6 on C7 axial; C18 on C11 equatorial; C13 on C12 equatorial  3.56
3          C1-P2-C4-C5 178°; P2-C4-C5-O6 177°; C4-C5-O6-C7 -170°; C5-O6-C7-C8 -66°; C13-C14-N15-O16 -15°; O6 on C7 axial; C18 on C11 equatorial; C13 on C12 equatorial   4.79
4          C1-P2-C4-C5 -76°; P2-C4-C5-O6 62°; C4-C5-O6-C7 -174°; C5-O6-C7-C8 -65°; C13-C14-N15-O16 -23°; O6 on C7 axial; C18 on C11 equatorial; C13 on C12 equatorial    10.09
5          C1-P2-C4-C5 76°; P2-C4-C5-O6 -180°; C4-C5-O6-C7 -171°; C5-O6-C7-C8 -61°; C13-C14-N15-O16 -28°; O6 on C7 axial; C18 on C11 equatorial; C13 on C12 equatorial   16.81

CP(C)CCO[C@@H]1CSC[C@@H]2[C@H]1C[C@H]([N+](=O)[O-])[C@@]2(C)P(C)C

conformer  shape                                                                                                                                                   relative energy (kJ/mol)
1          C1-P2-C4-C5 168°; P2-C4-C5-O6 59°; C4-C5-O6-C7 -165°; C5-O6-C7-C8 -151°; C13-C14-N15-O16 -37°; O6 on C7 axial; C18 on C11 equatorial; C13 on C12 axial  0.00
2          C1-P2-C4-C5 -41°; P2-C4-C5-O6 -68°; C4-C5-O6-C7 -169°; C5-O6-C7-C8 -63°; C13-C14-N15-O16 145°; O6 on C7 axial; C18 on C11 equatorial; C13 on C12 axial  8.42
3          C1-P2-C4-C5 -78°; P2-C4-C5-O6 -180°; C4-C5-O6-C7 -84°; C5-O6-C7-C8 -86°; C13-C14-N15-O16 -37°                                                           11.53
4          C1-P2-C4-C5 -74°; P2-C4-C5-O6 -65°; C4-C5-O6-C7 170°; C5-O6-C7-C8 -85°; C13-C14-N15-O16 -34°                                                            11.58
5          C1-P2-C4-C5 176°; P2-C4-C5-O6 63°; C4-C5-O6-C7 -166°; C5-O6-C7-C8 -79°; C13-C14-N15-O16 145°                                                            11.68